Calculated reaction thermochemistry (gas phase, 298.15 K, machine-learned potential, ±3 kJ/mol):

reaction	reaction enthalpy (kJ/mol)
C=CCC1C=CCCC1 + BrBr ⇌ C=CCC1CCCC(Br)C1Br	-132
C=CCC1C=CCCC1 + [H][H] ⇌ CCCC1C=CCCC1	-124
C=CCC1C=CCCC1 + Br ⇌ C=CCC1CCCCC1Br	-77
C=CCC1C=CCCC1 + ClCl ⇌ C=CCC1(Cl)C=CCCC1 + Cl	-140
C=CCC1C=CCCC1 + C ⇌ C=CC + CC1C=CCCC1	11
C=CCC1C=CCCC1 + ClCl ⇌ C=CCC1C=CCCC1Cl + Cl	-136
C=CCC1C=CCCC1 + C=CC=C ⇌ C1=CC(CC2CC=CCC2)CCC1	-164
C=CCC1C=CCCC1 + Cl ⇌ C=CCC1CCCCC1Cl	-71
CP(C)C1OC1F + O ⇌ CP(C)C(O)C(O)F	-110
CP(C)C1OC1F + ClCl ⇌ CP(C)C1(Cl)OC1F + Cl	-124
CP(C)C1OC1F + ClCl ⇌ CP(C)C1OC1(F)Cl + Cl	-116